# Reaction thermochemistry, computed (gas phase, 298.15 K, ±0.03 eV)

reaction: type; reaction enthalpy (eV); Gibbs energy of reaction (eV); log10 K
- O=S(=O)(O)OCCCO + O (water) = O=S(=O)(O)O + OCCCO: hydrolysis of the sulfonate or sulfate; 0.358; 0.259; -4.4
- O=S(=O)(O)OCCCO + ClCl (chlorine) = O=S(=O)(O)OCCC(O)Cl + Cl (hydrogen chloride): chlorination of a saturated carbon; -1.358; -1.334; 22.6
- O=S(=O)(O)OCCCO + C (methane) = CCCO (1-propanol) + COS(=O)(=O)O: exchange of groups with methane; 0.426; 0.256; -4.3
- O=S(=O)(O)OCCCO = C=CCOS(=O)(=O)O + O (water): loss of water; 0.592; 0.066; -1.1
- O=S(=O)(O)OCCCO + ClCl (chlorine) = O=S(=O)(O)OC(Cl)CCO + Cl (hydrogen chloride): chlorination of a saturated carbon; -1.191; -1.174; 19.9
- O=S(=O)(O)OCCCO = O=CCCOS(=O)(=O)O + [H][H] (hydrogen): loss of hydrogen from the alcohol; 0.818; 0.453; -7.7
- O=S(=O)(O)OCCCO + C (methane) = CCCOS(=O)(=O)O + CO (methanol): exchange of groups with methane; 0.397; 0.242; -4.1
- CC(C)(C#N)C[N+](=O)[O-] + C (methane) = CC#N (acetonitrile) + CC(C)C[N+](=O)[O-]: exchange of groups with methane; -0.040; -0.116; 2.0
- CC(C)(C#N)C[N+](=O)[O-] + C (methane) = CC (ethane) + CC(C#N)C[N+](=O)[O-]: exchange of groups with methane; 0.179; 0.115; -1.9
- CC(C)(C#N)C[N+](=O)[O-] + ClCl (chlorine) = CC(C)(C#N)C(Cl)[N+](=O)[O-] + Cl (hydrogen chloride): chlorination of a saturated carbon; -1.008; -0.975; 16.5
- CC(C)(C#N)C[N+](=O)[O-] + ClCl (chlorine) = CC(C#N)(CCl)C[N+](=O)[O-] + Cl (hydrogen chloride): chlorination of a saturated carbon; -1.122; -1.096; 18.5
- CC(C)(C#N)C[N+](=O)[O-] + 3 [H][H] (hydrogen) = CC(C)(C#N)CN + 2 O (water): reduction of the nitro group with hydrogen; -4.652; -4.510; 76.2
- CC(C)(C#N)C[N+](=O)[O-] + O (water) = CC(C)(C[N+](=O)[O-])C(N)=O: addition of water to the C≡N bond; -0.872; -0.356; 6.0
- FCc1ccncc1 + ClCl (chlorine) = FC(Cl)c1ccncc1 + Cl (hydrogen chloride): chlorination of a saturated carbon; -1.280; -1.244; 21.0
- FCc1ccncc1 + ClCl (chlorine) = FCc1ccnc(Cl)c1 + Cl (hydrogen chloride): chlorination of the aromatic ring; -1.328; -1.307; 22.1
- FCc1ccncc1 + O[N+](=O)[O-] (nitric acid) = O=[N+]([O-])c1cnccc1CF + O (water): nitration of the aromatic ring with nitric acid; -1.196; -1.103; 18.6
- FCc1ccncc1 + ClCl (chlorine) = FCc1ccncc1Cl + Cl (hydrogen chloride): chlorination of the aromatic ring; -1.269; -1.235; 20.9
- FCc1ccncc1 + C (methane) = CF (fluoromethane) + Cc1ccncc1: exchange of groups with methane; 0.137; 0.068; -1.1
- FCc1ccncc1 + O[N+](=O)[O-] (nitric acid) = O=[N+]([O-])c1cc(CF)ccn1 + O (water): nitration of the aromatic ring with nitric acid; -1.236; -1.176; 19.9